# Computed bond dissociation enthalpies of NC(=O)C1(NO)CC1O (isolated molecules, 298.15 K, some bonds left out, machine-learned potential, ±2 kJ/mol)

bond	radicals formed	bond dissociation enthalpy (kJ/mol)
C-N	amino radical ([NH2]) + O=[C]C1(NO)CC1O	428.8
C-C	N[C]=O + ON[C]1CC1O	404.2
C-N	NC(=O)[C]1CC1O + [NH]O	336.0
N-O	[NH]C1(C(N)=O)CC1O + hydroxyl radical ([OH])	230.7
C-O	NC(=O)C1(NO)[CH]C1 + hydroxyl radical ([OH])	442.4
N-H	[NH]C(=O)C1(NO)CC1O + hydrogen atom ([H])	478.8
N-H	NC(=O)C1([N]O)CC1O + hydrogen atom ([H])	346.9
O-H	NC(=O)C1(N[O])CC1O + hydrogen atom ([H])	321.1
C-H	NC(=O)C1(NO)[CH]C1O + hydrogen atom ([H])	458.4
C-H	NC(=O)C1(NO)C[C]1O + hydrogen atom ([H])	444.4